Conformers of C#Cc1ccc(OC)s1 (calculated, gas phase, atoms numbered as in the SMILES, hydrogens last, from a machine-learned potential, ±0.004 eV)

conformer	shape	energy above the lowest (eV)
1	C5-C6-O7-C8 1°	0.000
2	C5-C6-O7-C8 -179°	0.026